Electron affinities of radicals, computed (gas phase, 298.15 K, from a machine-learned potential, ±0.6 kcal/mol):

{"radical": "[CH2]C(=O)OC1CCN(C2CC2)C(=O)C1", "anion": "[CH2-]C(=O)OC1CCN(C2CC2)C(=O)C1", "electron_affinity_kcal_per_mol": 48.3}